Calculated positions (Å), a molecule relaxed and distorted. Atoms in the order of the SMILES, hydrogens last

**CC(=O)CN(C)[N+](=O)[O-]**

Relaxed:
atom x y z
C1 -1.025 -1.843 1.502
C2 -0.770 -0.598 0.703
O3 -1.628 0.211 0.439
C4 0.664 -0.397 0.224
N5 0.793 0.627 -0.785
C6 0.755 2.029 -0.392
N7 0.110 0.340 -1.951
O8 -0.110 1.268 -2.708
O9 -0.172 -0.835 -2.147
H10 -0.251 -1.991 2.255
H11 -2.003 -1.792 1.968
H12 -0.990 -2.698 0.825
H13 1.274 -0.090 1.073
H14 1.064 -1.339 -0.146
H15 -0.262 2.357 -0.188
H16 1.362 2.118 0.505
H17 1.189 2.635 -1.179

13.6 kcal/mol higher:
atom x y z
C1 -1.025 -1.843 1.502
C2 -0.770 -0.598 0.703
O3 -1.628 0.211 0.439
C4 0.712 -0.510 0.179
N5 0.793 0.627 -0.785
C6 0.755 2.029 -0.392
N7 0.110 0.340 -1.951
O8 -0.110 1.268 -2.708
O9 -0.172 -0.835 -2.147
H10 -0.251 -1.991 2.255
H11 -2.003 -1.792 1.968
H12 -0.990 -2.698 0.825
H13 1.274 -0.090 1.073
H14 1.064 -1.339 -0.146
H15 -0.262 2.357 -0.188
H16 1.362 2.118 0.505
H17 1.189 2.635 -1.179